Enthalpies of homolysis, calculated (gas phase, 298.15 K, machine-learned potential, ±2 kJ/mol):

CC(=O)NC(=O)C1CO1:

| bond | radicals formed | enthalpy of homolysis (kJ/mol) |
| --- | --- | --- |
| N-H | CC(=O)[N]C(=O)C1CO1 + [H] | 489.9 |
| C-H | CC(=O)NC(=O)C1[CH]O1 + [H] | 440.0 |
| C-N | CC([NH])=O + O=[C]C1CO1 | 432.8 |
| C-H | CC(=O)NC(=O)[C]1CO1 + [H] | 428.9 |
| C-N | C[C]=O + [NH]C(=O)C1CO1 | 427.8 |
| C-H | [CH2]C(=O)NC(=O)C1CO1 + [H] | 408.8 |
| C-C | CC(=O)N[C]=O + [CH]1CO1 | 391.4 |
| C-C | [CH3] + O=[C]NC(=O)C1CO1 | 382.2 |

CC(=O)OC(=O)C1CO1:

| bond | radicals formed | enthalpy of homolysis (kJ/mol) |
| --- | --- | --- |
| C-H | CC(=O)OC(=O)C1[CH]O1 + [H] | 438.7 |
| C-H | CC(=O)OC(=O)[C]1CO1 + [H] | 418.1 |
| C-H | [CH2]C(=O)OC(=O)C1CO1 + [H] | 412.1 |
| C-C | CC(=O)O[C]=O + [CH]1CO1 | 389.4 |
| C-C | [CH3] + O=[C]OC(=O)C1CO1 | 386.8 |
| C-O | C[C]=O + [O]C(=O)C1CO1 | 382.8 |
| C-O | CC([O])=O + O=[C]C1CO1 | 376.0 |

CC(C)C(=O)C1CO1:

| bond | radicals formed | enthalpy of homolysis (kJ/mol) |
| --- | --- | --- |
| C-H | CC(C)C(=O)C1[CH]O1 + [H] | 435.7 |
| C-H | [CH2]C(C)C(=O)C1CO1 + [H] | 423.5 |
| C-H | CC(C)C(=O)[C]1CO1 + [H] | 409.8 |
| C-H | C[C](C)C(=O)C1CO1 + [H] | 376.9 |
| C-C | CC(C)[C]=O + [CH]1CO1 | 370.7 |
| C-C | C[CH]C + O=[C]C1CO1 | 352.5 |
| C-C | [CH3] + C[CH]C(=O)C1CO1 | 332.3 |